Conformers (computed, isolated molecules, atoms numbered as in the SMILES, hydrogens last, ±0.004 eV)

C[C@H]1C[C@H](N)[C@H]2CN[C@H]3N[C@]32C[C@]1(F)C(=O)C1(C(F)(F)F)CCC1:

conformer,shape,energy above the lowest (eV)
1,C3-C4-N5-H32 -58°; C12-C13-C15-O16 -59°; C13-C15-C17-C18 -88°; C15-C17-C18-F19 -179°,0.000
2,C3-C4-N5-H32 -58°; C12-C13-C15-O16 -56°; C13-C15-C17-C18 -86°; C15-C17-C18-F19 -64°,0.028
3,C3-C4-N5-H32 -61°; C12-C13-C15-O16 -70°; C13-C15-C17-C18 -80°; C15-C17-C18-F19 66°,0.047
4,C3-C4-N5-H32 63°; C12-C13-C15-O16 -74°; C13-C15-C17-C18 -73°; C15-C17-C18-F19 66°,0.096
5,C3-C4-N5-H32 -58°; C12-C13-C15-O16 -74°; C13-C15-C17-C18 -73°; C15-C17-C18-F19 -55°,0.127

C=CCCC(=S)OC:

conformer,shape,energy above the lowest (eV)
1,C1-C2-C3-C4 -116°; C2-C3-C4-C5 60°; C3-C4-C5-S6 72°; C4-C5-O7-C8 176°,0.000
2,C1-C2-C3-C4 -122°; C2-C3-C4-C5 59°; C3-C4-C5-S6 -118°; C4-C5-O7-C8 -177°,0.012
3,C1-C2-C3-C4 117°; C2-C3-C4-C5 179°; C3-C4-C5-S6 -98°; C4-C5-O7-C8 -177°,0.017
4,C1-C2-C3-C4 -116°; C2-C3-C4-C5 -178°; C3-C4-C5-S6 -99°; C4-C5-O7-C8 -178°,0.018
5,C1-C2-C3-C4 -1°; C2-C3-C4-C5 -179°; C3-C4-C5-S6 -98°; C4-C5-O7-C8 -177°,0.026

CS(=O)(=O)[C@H]1C[C@H]1c1ccc([N+](=O)[O-])cc1:

conformer,shape,energy above the lowest (eV)
1,C1-S2-C5-C6 -137°; C6-C7-C8-C9 179°; C10-C11-N12-O13 -2°,0.000
2,C1-S2-C5-C6 90°; C6-C7-C8-C9 -41°; C10-C11-N12-O13 -180°,0.031
3,C1-S2-C5-C6 -23°; C6-C7-C8-C9 -41°; C10-C11-N12-O13 -179°,0.137

CN(C)[C@]1(C(F)(F)F)CCCOCC1:

conformer,shape,energy above the lowest (eV)
1,C1-N2-C4-C5 -65°; N2-C4-C5-F6 -176°,0.000
2,C1-N2-C4-C5 -63°; N2-C4-C5-F6 56°,0.033
3,C1-N2-C4-C5 -66°; N2-C4-C5-F6 -176°,0.101
4,C1-N2-C4-C5 -79°; N2-C4-C5-F6 -77°,0.152
5,C1-N2-C4-C5 85°; N2-C4-C5-F6 63°,0.155

C=C(C)CO[SiH3]:

conformer,shape,energy above the lowest (eV)
1,C1-C2-C4-O5 -121°; C2-C4-O5-Si6 64°,0.000
2,C1-C2-C4-O5 0°; C2-C4-O5-Si6 180°,0.015
3,C1-C2-C4-O5 125°; C2-C4-O5-Si6 -180°,0.023

C1CC[C@H]2N[C@H]2[C@H]2CCC[C@@H]2C1:

conformer,shape,energy above the lowest (eV)
1,differs in other angles,0.000
2,differs in other angles,0.048
3,differs in other angles,0.091
4,differs in other angles,0.107
5,differs in other angles,0.155